# Isomers (calculated, gas phase, 298.15 K, ±0.9 kJ/mol)

## C10H19NOS

isomer,ΔH relative to the lowest isomer listed (kJ/mol)
CO[C@H]1CS[C@H]2CN[C@@H](C)CC[C@@H]12,6
CO[C@H]1CS[C@H]2CN[C@H](C)CC[C@H]12,5
CO[C@H]1CS[C@H]2CN[C@@H](C)CC[C@H]12,4
CO[C@H]1CS[C@H]2CN[C@H](C)CC[C@@H]12,0

## C5H9NO2S

isomer,ΔH relative to the lowest isomer listed (kJ/mol)
N[C@H]1[C@@H](O)C[C@]2(O)S[C@H]12,3
N[C@H]1[C@H](O)C[C@]2(O)S[C@H]12,0

## C15H27ClN2O

isomer,ΔH relative to the lowest isomer listed (kJ/mol)
CCO[C@H]1CN[C@H](/C=N\C2(Cl)CCCCC2)[C@H](C)C1,50
CCO[C@H]1CN[C@@H](/C=N\C2(Cl)CCCCC2)[C@H](C)C1,47
CCO[C@H]1CN[C@H](/C=N/C2(Cl)CCCCC2)[C@@H](C)C1,0

## C5H9N5OS

isomer,ΔH relative to the lowest isomer listed (kJ/mol)
CC(C)O/N=C(/N)c1nnns1,15
CC(C)O/N=C(\N)c1nnns1,0

## C8H17NO

isomer,ΔH relative to the lowest isomer listed (kJ/mol)
CN(C)[C@@H]1CC[C@@H](O)CC1,0
CN(C)[C@@H]1CC[C@H](O)CC1,0

## C13H15FO

isomer,ΔH relative to the lowest isomer listed (kJ/mol)
COc1ccc(/C=C(\CF)C2CC2)cc1,0
COc1ccc(/C=C(/CF)C2CC2)cc1,0